Isomers of C13H22Cl2N4OSi, computed (isolated molecules, 298.15 K, machine-learned potential, ±1.3 kJ/mol):

{"isomer": "C[Si](C)(C)[C@@H]1CCC[C@@H](Cl)O[C@]1(Cl)NCc1cncnn1", "enthalpy_above_the_lowest_of_these_kj_per_mol": 26.3}
{"isomer": "C[Si](C)(C)[C@@H]1CCC[C@H](Cl)O[C@]1(Cl)NCc1cncnn1", "enthalpy_above_the_lowest_of_these_kj_per_mol": 0.0}
{"isomer": "C[Si](C)(C)[C@@H]1CCC[C@@H](Cl)O[C@@]1(Cl)NCc1cncnn1", "enthalpy_above_the_lowest_of_these_kj_per_mol": 16.6}
{"isomer": "C[Si](C)(C)[C@@H]1CCC[C@H](Cl)O[C@@]1(Cl)NCc1cncnn1", "enthalpy_above_the_lowest_of_these_kj_per_mol": 3.6}